**Electron affinities of radicals (calculated, isolated molecules, 298.15 K, ±2 kJ/mol)**

{"radical": "C1CCC2C[N]C2NC1", "anion": "C1CCC2C[N-]C2NC1", "electron_affinity_kj_per_mol": 88}
{"radical": "C1CCC2CNC2[N]C1", "anion": "C1CCC2CNC2[N-]C1", "electron_affinity_kj_per_mol": 108}
{"radical": "O=C(O)[CH]C[SiH3]", "anion": "O=C(O)[CH-]C[SiH3]", "electron_affinity_kj_per_mol": 170}
{"radical": "COC1=CN=C(C)[N]1", "anion": "COc1cnc(C)[n-]1", "electron_affinity_kj_per_mol": 192}
{"radical": "N#CC([NH])(O)C[N+](=O)[O-]", "anion": "N#CC([NH-])(O)C[N+](=O)[O-]", "electron_affinity_kj_per_mol": 272}
{"radical": "[O]C(=O)CC[SiH3]", "anion": "O=C([O-])CC[SiH3]", "electron_affinity_kj_per_mol": 337}
{"radical": "N#CC(N)([O])C[N+](=O)[O-]", "anion": "N#CC(N)([O-])C[N+](=O)[O-]", "electron_affinity_kj_per_mol": 354}